**Isomers, calculated (isolated molecules, 298.15 K)**

**C9H7BF3N (±0.6 kcal/mol)**

{"isomer": "N#Cc1ccc(CBC(F)(F)F)cc1", "delta_h_relative_to_the_lowest_isomer_listed_kcal_per_mol": 12.1}
{"isomer": "N#Cc1ccc(BCC(F)(F)F)cc1", "delta_h_relative_to_the_lowest_isomer_listed_kcal_per_mol": 0.0}

**C15H22N6O3 (±0.3 kcal/mol)**

{"isomer": "NC[C@H]1C[C@H](/C=N\\O)[C@H](NC(=O)Nc2ccccn2)[C@H](/C=N\\O)C1", "delta_h_relative_to_the_lowest_isomer_listed_kcal_per_mol": 0.4}
{"isomer": "NC[C@H]1C[C@H](/C=N\\O)[C@@H](NC(=O)Nc2ccccn2)[C@@H](/C=N/O)C1", "delta_h_relative_to_the_lowest_isomer_listed_kcal_per_mol": 0.4}
{"isomer": "NC[C@H]1C[C@@H](/C=N\\O)[C@H](NC(=O)Nc2ccccn2)[C@H](/C=N/O)C1", "delta_h_relative_to_the_lowest_isomer_listed_kcal_per_mol": 0.0}

**C4H12BN8O5PS2 (±0.3 kcal/mol)**

{"isomer": "NN[C@H](B(O)O)[P@](CS(N)(=O)=O)Sc1nnnn1C(N)=O", "delta_h_relative_to_the_lowest_isomer_listed_kcal_per_mol": 5.8}
{"isomer": "NN[C@H](B(O)O)[P@@](CS(N)(=O)=O)Sc1nnnn1C(N)=O", "delta_h_relative_to_the_lowest_isomer_listed_kcal_per_mol": 0.0}

**C9H14BrN3O2 (±0.7 kcal/mol)**

{"isomer": "CC(C)(CCO)c1cnc(Br)c(NO)n1", "delta_h_relative_to_the_lowest_isomer_listed_kcal_per_mol": 37.7}
{"isomer": "CCO[C@H](Br)COc1cnnc(CC)n1", "delta_h_relative_to_the_lowest_isomer_listed_kcal_per_mol": 29.9}
{"isomer": "CNc1c(Br)[nH]c(CNC(C)=O)c1CO", "delta_h_relative_to_the_lowest_isomer_listed_kcal_per_mol": 0.0}

**C7H12N2O5 (±0.6 kcal/mol)**

{"isomer": "CO[C@]1(O)[C@H](CO)CO[C@H]1NOC#N", "delta_h_relative_to_the_lowest_isomer_listed_kcal_per_mol": 106.2}
{"isomer": "COC(=O)[C@H]1C[C@H](NO)O[C@@H]1/C=N/O", "delta_h_relative_to_the_lowest_isomer_listed_kcal_per_mol": 103.7}
{"isomer": "CO[C@H]1CCN[C@H](C(=O)O)[C@H]1[N+](=O)[O-]", "delta_h_relative_to_the_lowest_isomer_listed_kcal_per_mol": 87.8}
{"isomer": "O=C(O)ON(C(=O)O)C1CCNCC1", "delta_h_relative_to_the_lowest_isomer_listed_kcal_per_mol": 36.7}
{"isomer": "COC(=O)COC(=O)[C@H](N)NC(C)=O", "delta_h_relative_to_the_lowest_isomer_listed_kcal_per_mol": 12.0}
{"isomer": "COC(=O)[C@H](N)C(=O)OCNC(C)=O", "delta_h_relative_to_the_lowest_isomer_listed_kcal_per_mol": 10.0}
{"isomer": "CC(=O)N[C@H](N)C(=O)OCOC(C)=O", "delta_h_relative_to_the_lowest_isomer_listed_kcal_per_mol": 3.6}
{"isomer": "CC(=O)NCOC(=O)[C@H](N)OC(C)=O", "delta_h_relative_to_the_lowest_isomer_listed_kcal_per_mol": 2.7}
{"isomer": "CC(=O)NCOC(=O)[C@H](O)NC(C)=O", "delta_h_relative_to_the_lowest_isomer_listed_kcal_per_mol": 0.0}

**C9H9FN4O5 (±0.3 kcal/mol)**

{"isomer": "CC(=O)N[C@]1(O)N[C@]1(F)Oc1ccnc([N+](=O)[O-])c1", "delta_h_relative_to_the_lowest_isomer_listed_kcal_per_mol": 0.5}
{"isomer": "CC(=O)N[C@]1(O)N[C@@]1(F)Oc1ccnc([N+](=O)[O-])c1", "delta_h_relative_to_the_lowest_isomer_listed_kcal_per_mol": 0.0}